**Calculated electron affinities of radicals (isolated molecules, 298.15 K, ±0.02 eV)**

radical	anion	electron affinity (eV)
[CH2]C(=O)CCOS(=O)(=O)OC	[CH2-]C(=O)CCOS(=O)(=O)OC	2.537
[CH2]C(=O)OC(O)C(=O)OCCN	[CH2-]C(=O)OC(O)C(=O)OCCN	2.508
CC(=O)O[C](O)C(=O)OCCN	CC(=O)O[C-](O)C(=O)OCCN	1.540
CC(=O)OC(O)C(=O)OCC[NH]	CC(=O)OC(O)C(=O)OCC[NH-]	1.310